**Computed reaction energies (gas phase, 298.15 K, ±0.017 to 0.04 eV)**

reaction: ΔH (eV) | Gibbs energy of reaction (eV)
- CN1CC(C(=O)O)CC1=O = CN1CCCC1=O + O=C=O (carbon dioxide): -0.289 | -0.744
- CN1CC(C(=O)O)CC1=O + ClCl (chlorine) = CN1CC(C(=O)O)C(Cl)C1=O + Cl (hydrogen chloride): -1.149 | -1.115
- CN1CC(C(=O)O)CC1=O + CN (methylamine) = CNC(=O)C1CC(=O)N(C)C1 + O (water): -0.291 | -0.275
- CN1CC(C(=O)O)CC1=O + CO (methanol) = COC(=O)C1CC(=O)N(C)C1 + O (water): -0.224 | -0.171
- CN1CC(C(=O)O)CC1=O + C (methane) = CC1CC(=O)N(C)C1 + O=CO (formic acid): 0.339 | 0.264
- CN1CC(C(=O)O)CC1=O + ClCl (chlorine) = O=C(O)C1CC(=O)N(CCl)C1 + Cl (hydrogen chloride): -1.302 | -1.261
- NCc1cnc(O)nc1 + O[N+](=O)[O-] (nitric acid) = NCc1cnc(O)nc1[N+](=O)[O-] + O (water): -1.137 | -1.067
- NCc1cnc(O)nc1 + ClCl (chlorine) = NC(Cl)c1cnc(O)nc1 + Cl (hydrogen chloride): -1.456 | -1.411
- NCc1cnc(O)nc1 + ClCl (chlorine) = NCc1cnc(O)nc1Cl + Cl (hydrogen chloride): -1.362 | -1.322
- NCc1cnc(O)nc1 + C (methane) = CN (methylamine) + Cc1cnc(O)nc1: 0.176 | 0.072
- SC=CBr + BrBr (bromine) = SC(Br)C(Br)Br: -0.871 | -0.385
- SC=CBr + Br (hydrogen bromide) = SCC(Br)Br: -0.571 | -0.113
- SC=CBr + Cl (hydrogen chloride) = SC(Cl)CBr: -0.491 | -0.039
- SC=CBr + O (water) = OC(S)CBr: -0.465 | 0.016
- SC=CBr + O (water) = OC(Br)CS: -0.619 | -0.119
- SC=CBr + C=CC=C (1,3-butadiene) = SC1CC=CCC1Br: -1.807 | -1.157
- SC=CBr + Cl (hydrogen chloride) = SCC(Cl)Br: -0.502 | -0.045
- SC=CBr + Br (hydrogen bromide) = SC(Br)CBr: -0.600 | -0.143
- CCC1CCC(c2ccccc2)CC1 + ClCl (chlorine) = CCC1(Cl)CCC(c2ccccc2)CC1 + Cl (hydrogen chloride): -1.488 | -1.435
- CCC1CCC(c2ccccc2)CC1 + O[N+](=O)[O-] (nitric acid) = CCC1CCC(c2ccccc2[N+](=O)[O-])CC1 + O (water): -1.212 | -1.136
- CCC1CCC(c2ccccc2)CC1 + O[N+](=O)[O-] (nitric acid) = CCC1CCC(c2ccc([N+](=O)[O-])cc2)CC1 + O (water): -1.360 | -1.293
- CCC1CCC(c2ccccc2)CC1 + ClCl (chlorine) = ClCCC1CCC(c2ccccc2)CC1 + Cl (hydrogen chloride): -1.269 | -1.229
- CCC1CCC(c2ccccc2)CC1 + ClCl (chlorine) = CCC1CCC(c2ccc(Cl)cc2)CC1 + Cl (hydrogen chloride): -1.284 | -1.258
- CCC1CCC(c2ccccc2)CC1 + C (methane) = CC (ethane) + CC1CCC(c2ccccc2)CC1: 0.090 | 0.051
- CCC1CCC(c2ccccc2)CC1 + ClCl (chlorine) = CCC1CCC(c2ccccc2Cl)CC1 + Cl (hydrogen chloride): -1.224 | -1.194
- NCc1ccc(C(=O)O)cc1 + O[N+](=O)[O-] (nitric acid) = NCc1ccc(C(=O)O)c([N+](=O)[O-])c1 + O (water): -0.996 | -0.927
- NCc1ccc(C(=O)O)cc1 + ClCl (chlorine) = NCc1ccc(C(=O)O)cc1Cl + Cl (hydrogen chloride): -1.278 | -1.238
- NCc1ccc(C(=O)O)cc1 + ClCl (chlorine) = NC(Cl)c1ccc(C(=O)O)cc1 + Cl (hydrogen chloride): -1.446 | -1.412
- NCc1ccc(C(=O)O)cc1 + CO (methanol) = COC(=O)c1ccc(CN)cc1 + O (water): -0.209 | -0.156
- NCc1ccc(C(=O)O)cc1 + ClCl (chlorine) = NCc1ccc(C(=O)O)c(Cl)c1 + Cl (hydrogen chloride): -1.043 | -1.015
- NCc1ccc(C(=O)O)cc1 + C (methane) = Cc1ccc(CN)cc1 + O=CO (formic acid): 0.456 | 0.332
- NCc1ccc(C(=O)O)cc1 = NCc1ccccc1 (aminomethylbenzene) + O=C=O (carbon dioxide): -0.153 | -0.620
- NCc1ccc(C(=O)O)cc1 + O[N+](=O)[O-] (nitric acid) = NCc1ccc(C(=O)O)cc1[N+](=O)[O-] + O (water): -1.197 | -1.109
- Nc1cscc1[N+](=O)[O-] + ClCl (chlorine) = Nc1csc(Cl)c1[N+](=O)[O-] + Cl (hydrogen chloride): -0.896 | -0.877
- Nc1cscc1[N+](=O)[O-] + 3 [H][H] (hydrogen) = Nc1cscc1N + 2 O (water): -4.669 | -4.524
- Nc1cscc1[N+](=O)[O-] + ClCl (chlorine) = Nc1c([N+](=O)[O-])csc1Cl + Cl (hydrogen chloride): -1.124 | -1.107
- Nc1cscc1[N+](=O)[O-] + O[N+](=O)[O-] (nitric acid) = Nc1c([N+](=O)[O-])csc1[N+](=O)[O-] + O (water): -1.350 | -1.279
- Nc1cscc1[N+](=O)[O-] + O[N+](=O)[O-] (nitric acid) = Nc1csc([N+](=O)[O-])c1[N+](=O)[O-] + O (water): -0.685 | -0.628
- C=C(C)c1ccc(C#N)cc1 + C=CC=C (1,3-butadiene) = CC1(c2ccc(C#N)cc2)CC=CCC1: -1.599 | -0.926
- C=C(C)c1ccc(C#N)cc1 + Br (hydrogen bromide) = CC(CBr)c1ccc(C#N)cc1: -0.587 | -0.114
- C=C(C)c1ccc(C#N)cc1 + O[N+](=O)[O-] (nitric acid) = C=C(C)c1ccc(C#N)cc1[N+](=O)[O-] + O (water): -1.038 | -0.986
- C=C(C)c1ccc(C#N)cc1 + Br (hydrogen bromide) = CC(C)(Br)c1ccc(C#N)cc1: -0.667 | -0.176
- C=C(C)c1ccc(C#N)cc1 + [H][H] (hydrogen) = CC(C)c1ccc(C#N)cc1: -1.187 | -0.814
- C=C(C)c1ccc(C#N)cc1 + ClCl (chlorine) = C=C(CCl)c1ccc(C#N)cc1 + Cl (hydrogen chloride): -1.149 | -1.120
- C=C(C)c1ccc(C#N)cc1 + O (water) = C=C(C)c1ccc(C(N)=O)cc1: -0.752 | -0.259
- C=C(C)c1ccc(C#N)cc1 + BrBr (bromine) = CC(Br)(CBr)c1ccc(C#N)cc1: -1.098 | -0.573
- CC(=O)Nc1cccc(C=CCC(N)=O)c1 + O (water) = CC(=O)O (acetic acid) + NC(=O)CC=Cc1cccc(N)c1: 0.160 | 0.038
- CC(=O)Nc1cccc(C=CCC(N)=O)c1 + Br (hydrogen bromide) = CC(=O)Nc1cccc(CC(Br)CC(N)=O)c1: -0.618 | -0.144
- CC(=O)Nc1cccc(C=CCC(N)=O)c1 + O (water) = CC(=O)Nc1cccc(CC(O)CC(N)=O)c1: -0.399 | 0.090
- CC(=O)Nc1cccc(C=CCC(N)=O)c1 + O (water) = CC(=O)Nc1cccc(C(O)CCC(N)=O)c1: -0.288 | 0.196
- CC(=O)Nc1cccc(C=CCC(N)=O)c1 + O[N+](=O)[O-] (nitric acid) = CC(=O)Nc1cc(C=CCC(N)=O)ccc1[N+](=O)[O-] + O (water): -1.231 | -1.202
- CC(=O)Nc1cccc(C=CCC(N)=O)c1 + ClCl (chlorine) = CC(=O)Nc1cc(Cl)cc(C=CCC(N)=O)c1 + Cl (hydrogen chloride): -1.160 | -1.192
- CC(=O)Nc1cccc(C=CCC(N)=O)c1 + C (methane) = CC(N)=O (acetamide) + CC=Cc1cccc(NC(C)=O)c1: 0.218 | 0.002
- CC(=O)Nc1cccc(C=CCC(N)=O)c1 + O[N+](=O)[O-] (nitric acid) = CC(=O)Nc1cccc(C=CCC(N)=O)c1[N+](=O)[O-] + O (water): -1.104 | -1.049
- COOC(=O)CC(=O)O + [H][H] (hydrogen) = CO (methanol) + O=C(O)CC(=O)O (malonic acid): -3.184 | -3.322
- COOC(=O)CC(=O)O + CN (methylamine) = CNC(=O)CC(=O)OOC + O (water): -0.409 | -0.369
- COOC(=O)CC(=O)O + C (methane) = CC(=O)O (acetic acid) + COOC(C)=O: -0.053 | -0.182
- COOC(=O)CC(=O)O + ClCl (chlorine) = O=C(O)CC(=O)OOCCl + Cl (hydrogen chloride): -1.274 | -1.240
- COOC(=O)CC(=O)O + ClCl (chlorine) = COOC(=O)C(Cl)C(=O)O + Cl (hydrogen chloride): -0.860 | -0.812
- COOC(=O)CC(=O)O + C (methane) = CCC(=O)O (propionic acid) + COOC=O: 0.263 | 0.170
- COOC(=O)CC(=O)O + CO (methanol) = COOC(=O)CC(=O)OC + O (water): -0.229 | -0.173
- COOC(=O)CC(=O)O = COOC(C)=O + O=C=O (carbon dioxide): -0.447 | -0.923
- CC(=O)c1cncc(C(=O)O)c1 + CO (methanol) = COC(C)(O)c1cncc(C(=O)O)c1: -0.353 | 0.225
- CC(=O)c1cncc(C(=O)O)c1 + [H][H] (hydrogen) = CC(O)c1cncc(C(=O)O)c1: -0.572 | -0.191
- CC(=O)c1cncc(C(=O)O)c1 + ClCl (chlorine) = CC(=O)c1cnc(Cl)c(C(=O)O)c1 + Cl (hydrogen chloride): -1.097 | -1.072
- CC(=O)c1cncc(C(=O)O)c1 + CO (methanol) = COC(=O)c1cncc(C(C)=O)c1 + O (water): -0.229 | -0.174
- CC(=O)c1cncc(C(=O)O)c1 + ClCl (chlorine) = O=C(O)c1cncc(C(=O)CCl)c1 + Cl (hydrogen chloride): -1.023 | -0.992
- CC(=O)c1cncc(C(=O)O)c1 + C (methane) = CC (ethane) + O=Cc1cncc(C(=O)O)c1: 0.414 | 0.378
- CC(=O)c1cncc(C(=O)O)c1 + O (water) = CC(O)(O)c1cncc(C(=O)O)c1: -0.169 | 0.347
- CC(=O)c1cncc(C(=O)O)c1 + CN (methylamine) = CNC(=O)c1cncc(C(C)=O)c1 + O (water): -0.286 | -0.264
- CC(=O)OCC(N)C[N+](=O)[O-] + ClCl (chlorine) = CC(=O)OC(Cl)C(N)C[N+](=O)[O-] + Cl (hydrogen chloride): -1.325 | -1.278
- CC(=O)OCC(N)C[N+](=O)[O-] + C (methane) = CCOC(C)=O (ethyl acetate) + NCC[N+](=O)[O-]: 0.192 | 0.048
- CC(=O)OCC(N)C[N+](=O)[O-] + 3 [H][H] (hydrogen) = CC(=O)OCC(N)CN + 2 O (water): -4.540 | -4.387
- CC(=O)OCC(N)C[N+](=O)[O-] + ClCl (chlorine) = NC(COC(=O)CCl)C[N+](=O)[O-] + Cl (hydrogen chloride): -0.991 | -0.961
- CC(=O)OCC(N)C[N+](=O)[O-] + O (water) = CC(=O)O (acetic acid) + NC(CO)C[N+](=O)[O-]: 0.093 | 0.010